## Proton affinities of CC(=O)OC(O)CCCO (computed, gas phase, 298.15 K, machine-learned potential, ±0.5 kcal/mol)

| ion formed | atom | proton affinity (kcal/mol) |
| --- | --- | --- |
| CC(=O)OC([OH2+])CCCO | O | 212.3 |
| CC(=O)OC(O)CCC[OH2+] | O | 210.8 |
| CC(=[OH+])OC(O)CCCO | O | 205.5 |